Computed forces (±0.009 eV/Å), one bond to hydrogen stretched or pressed. Atoms in the order of the SMILES, hydrogens last

molecule	bond	relaxed length (Å)	length (Å)	force on H, away from its neighbour (eV/Å)	energy above the relaxed shape (eV)
O=C(/C=C\F)OCBr	C4–H10	1.08	0.99	3.94	0.16